Bond lengths and angles, computed (gas phase, atoms numbered as in the SMILES, hydrogens last)

NNCOc1ncccc1N

bond,length (Å)
N1-N2,1.425
N2-C3,1.416
C3-O4,1.452
O4-C5,1.352
C5:N6,1.314
N6:C7,1.348
C7:C8,1.377
C8:C9,1.398
C9:C10,1.382
C10-N11,1.388
C10:C5,1.414

angle,value (degrees)
N1-N2-C3,110.9
N2-C3-O4,114.7
C3-O4-C5,116.6
O4-C5-N6,120.7
O4-C5-C10,114.9
N6-C5-C10,124.4
C5-N6-C7,117.9
N6-C7-C8,122.6
C7-C8-C9,118.9
C8-C9-C10,119.5
C9-C10-N11,123.9
C9-C10-C5,116.7
N11-C10-C5,119.3

NNC[P@](CF)[C@H](c1nnno1)C(F)F

bond,length (Å)
N1-N2,1.425
N2-C3,1.456
C3-P4,1.843
P4-C5,1.841
C5-F6,1.391
P4-C7,1.878
C7-C8,1.481
C8:N9,1.299
N9:N10,1.378
N10:N11,1.246
N11:O12,1.426
C7-C13,1.524
C13-F14,1.354
C13-F15,1.359
O12:C8,1.322

angle,value (degrees)
N1-N2-C3,113.5
N2-C3-P4,108.5
C3-P4-C5,98.4
C3-P4-C7,101.9
C5-P4-C7,99.9
P4-C5-F6,114.3
P4-C7-C8,114.9
P4-C7-C13,111.8
C8-C7-C13,109.5
C7-C8-N9,127.4
C7-C8-O12,119.4
N9-C8-O12,113.1
C8-N9-N10,103.8
N9-N10-N11,112.3

NNC[P@](CF)[C@@H](c1nnno1)C(F)F

bond,length (Å)
N1-N2,1.426
N2-C3,1.455
C3-P4,1.847
P4-C5,1.839
C5-F6,1.396
P4-C7,1.880
C7-C8,1.485
C8:N9,1.299
N9:N10,1.379
N10:N11,1.246
N11:O12,1.428
C7-C13,1.517
C13-F14,1.356
C13-F15,1.359
O12:C8,1.322

angle,value (degrees)
N1-N2-C3,113.2
N2-C3-P4,116.2
C3-P4-C5,101.3
C3-P4-C7,100.8
C5-P4-C7,97.5
P4-C5-F6,114.5
P4-C7-C8,107.5
P4-C7-C13,112.0
C8-C7-C13,113.2
C7-C8-N9,125.4
C7-C8-O12,121.3
N9-C8-O12,113.2
C8-N9-N10,103.8
N9-N10-N11,112.2